# Bond dissociation enthalpy by substituent (calculated, isolated molecules, 298.15 K, from a machine-learned potential, ±0.02 eV)

substituent	molecule	product	bond dissociation enthalpy (eV)
bromo	CC(=O)NCNC(=O)NCBr	CC(=O)NCNC(=O)[N]CBr + [H]	4.561
hydroxy	CC(=O)NCNC(=O)NCO	CC(=O)NCNC(=O)[N]CO + [H]	4.578
hydroxymethyl	CC(=O)NCNC(=O)NCCO	CC(=O)NCNC(=O)[N]CCO + [H]	4.479
acetoxy	CC(=O)NCNC(=O)NCOC(C)=O	CC(=O)NCNC(=O)[N]COC(C)=O + [H]	4.660
trifluoromethyl	CC(=O)NCNC(=O)NCC(F)(F)F	CC(=O)NCNC(=O)[N]CC(F)(F)F + [H]	4.543
nitro	CC(=O)NCNC(=O)NC[N+](=O)[O-]	CC(=O)NCNC(=O)[N]C[N+](=O)[O-] + [H]	4.710
phenyl	CC(=O)NCNC(=O)NCc1ccccc1	CC(=O)NCNC(=O)[N]Cc1ccccc1 + [H]	4.494
methylsulfonyl	CC(=O)NCNC(=O)NCS(C)(=O)=O	CC(=O)NCNC(=O)[N]CS(C)(=O)=O + [H]	4.690
acetamido	CC(=O)NCNC(=O)NCNC(C)=O	CC(=O)NC[N]C(=O)NCNC(C)=O + [H]	4.664
amino	CC(=O)NCNC(=O)NCN	CC(=O)NCNC(=O)[N]CN + [H]	4.547
mercapto	CC(=O)NCNC(=O)NCS	CC(=O)NCNC(=O)[N]CS + [H]	4.460
methoxycarbonyl	COC(=O)CNC(=O)NCNC(C)=O	COC(=O)C[N]C(=O)NCNC(C)=O + [H]	4.645